# Effects of one substituent (calculated, isolated molecules, 298.15 K, ±0.5 kcal/mol)

## Bond dissociation enthalpy

substituent                molecule                            product                                     bond dissociation enthalpy (kcal/mol)
amino                      Cc1cccc(N)c1                        Cc1[c]c(N)ccc1 + [H]                        113.1
4-(trifluoromethyl)phenyl  Cc1cccc(-c2ccc(C(F)(F)F)cc2)c1      Cc1[c]c(-c2ccc(C(F)(F)F)cc2)ccc1 + [H]      112.5
methylthio                 CSc1cccc(C)c1                       CSc1[c]c(C)ccc1 + [H]                       111.0
propargyl                  C#CCc1cccc(C)c1                     C#CCc1[c]c(C)ccc1 + [H]                     112.7
4-pyridyl                  Cc1cccc(-c2ccncc2)c1                Cc1[c]c(-c2ccncc2)ccc1 + [H]                112.5
benzyl                     Cc1cccc(Cc2ccccc2)c1                Cc1[c]c(Cc2ccccc2)ccc1 + [H]                112.5
4-methylphenyl             Cc1ccc(-c2cccc(C)c2)cc1             Cc1[c]c(-c2ccc(C)cc2)ccc1 + [H]             112.3
trifluoromethyl            Cc1cccc(C(F)(F)F)c1                 Cc1[c]c(C(F)(F)F)ccc1 + [H]                 114.0
methoxymethyl              COCc1cccc(C)c1                      COCc1[c]c(C)ccc1 + [H]                      112.5
acetamido                  CC(=O)Nc1cccc(C)c1                  CC(=O)Nc1[c]c(C)ccc1 + [H]                  112.9
acetoxy                    CC(=O)Oc1cccc(C)c1                  CC(=O)Oc1[c]c(C)ccc1 + [H]                  113.5
carboxy                    Cc1cccc(C(=O)O)c1                   Cc1[c]c(C(=O)O)ccc1 + [H]                   113.7
isopropyl                  Cc1cccc(C(C)C)c1                    Cc1[c]c(C(C)C)ccc1 + [H]                    111.8
mercapto                   Cc1cccc(S)c1                        Cc1[c]c(S)ccc1 + [H]                        112.6
cyclobutyl                 Cc1cccc(C2CCC2)c1                   Cc1[c]c(C2CCC2)ccc1 + [H]                   111.9
H                          toluene, Cc1ccccc1                  Cc1[c]cccc1 + [H]                           112.4
4-nitrophenyl              Cc1cccc(-c2ccc([N+](=O)[O-])cc2)c1  Cc1[c]c(-c2ccc([N+](=O)[O-])cc2)ccc1 + [H]  112.5
hydroxymethyl              Cc1cccc(CO)c1                       Cc1[c]c(CO)ccc1 + [H]                       112.8
phenyl                     Cc1cccc(-c2ccccc2)c1                Cc1[c]c(-c2ccccc2)ccc1 + [H]                112.4
2-oxopropyl                CC(=O)Cc1cccc(C)c1                  CC(=O)Cc1[c]c(C)ccc1 + [H]                  112.6
dimethylphosphino          Cc1cccc(P(C)C)c1                    Cc1[c]c(P(C)C)ccc1 + [H]                    111.2
chloro                     Cc1cccc(Cl)c1                       Cc1[c]c(Cl)ccc1 + [H]                       114.2
cyano                      Cc1cccc(C#N)c1                      Cc1[c]c(C#N)ccc1 + [H]                      114.3
silyl                      Cc1cccc([SiH3])c1                   Cc1[c]c([SiH3])ccc1 + [H]                   111.0
fluoro                     Cc1cccc(F)c1                        Cc1[c]c(F)ccc1 + [H]                        115.1

substituent      molecule                              product                                       bond dissociation enthalpy (kcal/mol)
bromo            O=[N+]([O-])c1cccc(OCBr)c1            O=[N+]([O-])c1c[c]cc(OCBr)c1 + [H]            113.8
tert-butyl       CC(C)(C)COc1cccc([N+](=O)[O-])c1      CC(C)(C)COc1c[c]cc([N+](=O)[O-])c1 + [H]      113.4
chloro           O=[N+]([O-])c1cccc(OCCl)c1            O=[N+]([O-])c1c[c]cc(OCCl)c1 + [H]            113.7
dimethylamino    CN(C)COc1cccc([N+](=O)[O-])c1         CN(C)COc1c[c]cc([N+](=O)[O-])c1 + [H]         113.3
acetoxy          CC(=O)OCOc1cccc([N+](=O)[O-])c1       CC(=O)OCOc1c[c]cc([N+](=O)[O-])c1 + [H]       113.6
acetyl           CC(=O)COc1cccc([N+](=O)[O-])c1        CC(=O)COc1c[c]cc([N+](=O)[O-])c1 + [H]        113.5
H                COc1cccc([N+](=O)[O-])c1              COc1c[c]cc([N+](=O)[O-])c1 + [H]              113.5
methyl           CCOc1cccc([N+](=O)[O-])c1             CCOc1c[c]cc([N+](=O)[O-])c1 + [H]             113.4
hydroxy          O=[N+]([O-])c1cccc(OCO)c1             O=[N+]([O-])c1c[c]cc(OCO)c1 + [H]             113.4
aminomethyl      NCCOc1cccc([N+](=O)[O-])c1            NCCOc1c[c]cc([N+](=O)[O-])c1 + [H]            113.4
cyano            N#CCOc1cccc([N+](=O)[O-])c1           N#CCOc1c[c]cc([N+](=O)[O-])c1 + [H]           113.8
ethyl            CCCOc1cccc([N+](=O)[O-])c1            CCCOc1c[c]cc([N+](=O)[O-])c1 + [H]            113.4
isopropyl        CC(C)COc1cccc([N+](=O)[O-])c1         CC(C)COc1c[c]cc([N+](=O)[O-])c1 + [H]         113.4
vinyl            C=CCOc1cccc([N+](=O)[O-])c1           C=CCOc1c[c]cc([N+](=O)[O-])c1 + [H]           113.4
carbamoyl        NC(=O)COc1cccc([N+](=O)[O-])c1        NC(=O)COc1c[c]cc([N+](=O)[O-])c1 + [H]        113.6
methoxycarbonyl  COC(=O)COc1cccc([N+](=O)[O-])c1       COC(=O)COc1c[c]cc([N+](=O)[O-])c1 + [H]       113.5
methylthio       CSCOc1cccc([N+](=O)[O-])c1            CSCOc1c[c]cc([N+](=O)[O-])c1 + [H]            113.4
carboxy          O=C(O)COc1cccc([N+](=O)[O-])c1        O=C(O)COc1c[c]cc([N+](=O)[O-])c1 + [H]        113.6
fluoro           O=[N+]([O-])c1cccc(OCF)c1             O=[N+]([O-])c1c[c]cc(OCF)c1 + [H]             113.7
methylsulfonyl   CS(=O)(=O)COc1cccc([N+](=O)[O-])c1    CS(=O)(=O)COc1c[c]cc([N+](=O)[O-])c1 + [H]    113.6
phenyl           O=[N+]([O-])c1cccc(OCc2ccccc2)c1      O=[N+]([O-])c1c[c]cc(OCc2ccccc2)c1 + [H]      113.4
methoxy          COCOc1cccc([N+](=O)[O-])c1            COCOc1c[c]cc([N+](=O)[O-])c1 + [H]            113.4
nitro            O=[N+]([O-])COc1cccc([N+](=O)[O-])c1  O=[N+]([O-])COc1c[c]cc([N+](=O)[O-])c1 + [H]  113.9
formyl           O=CCOc1cccc([N+](=O)[O-])c1           O=CCOc1c[c]cc([N+](=O)[O-])c1 + [H]           113.6
ethynyl          C#CCOc1cccc([N+](=O)[O-])c1           C#CCOc1c[c]cc([N+](=O)[O-])c1 + [H]           113.5
amino            NCOc1cccc([N+](=O)[O-])c1             NCOc1c[c]cc([N+](=O)[O-])c1 + [H]             113.4
acetamido        CC(=O)NCOc1cccc([N+](=O)[O-])c1       CC(=O)NCOc1c[c]cc([N+](=O)[O-])c1 + [H]       113.3
trifluoromethyl  O=[N+]([O-])c1cccc(OCC(F)(F)F)c1      O=[N+]([O-])c1c[c]cc(OCC(F)(F)F)c1 + [H]      113.7
hydroxymethyl    O=[N+]([O-])c1cccc(OCCO)c1            O=[N+]([O-])c1c[c]cc(OCCO)c1 + [H]            113.5
mercapto         O=[N+]([O-])c1cccc(OCS)c1             O=[N+]([O-])c1c[c]cc(OCS)c1 + [H]             113.5
cyclopropyl      O=[N+]([O-])c1cccc(OCC2CC2)c1         O=[N+]([O-])c1c[c]cc(OCC2CC2)c1 + [H]         113.4
benzyl           O=[N+]([O-])c1cccc(OCCc2ccccc2)c1     O=[N+]([O-])c1c[c]cc(OCCc2ccccc2)c1 + [H]     113.3

## Deprotonation enthalpy

substituent     molecule                          product                               deprotonation enthalpy (kcal/mol)
cyano           N#CC(CC=O)N=O                     N#CC([CH-]C=O)N=O                     337.8
2-thienyl       O=CCC(N=O)c1cccs1                 O=C[CH-]C(N=O)c1cccs1                 347.6
4-pyridyl       O=CCC(N=O)c1ccncc1                O=C[CH-]C(N=O)c1ccncc1                343.8
4-nitrophenyl   O=CCC(N=O)c1ccc([N+](=O)[O-])cc1  O=C[CH-]C(N=O)c1ccc([N+](=O)[O-])cc1  340.0
2-hydroxyethyl  O=CCC(CCO)N=O                     O=C[CH-]C(CCO)N=O                     341.5
H               O=CCCN=O                          O=C[CH-]CN=O                          351.3